Distorted molecules, computed positions (Å) and forces (eV/Å, ±0.009). Atoms in the order of the SMILES, hydrogens last

CC(=O)CNC(=O)NP(C)C

Energy above the relaxed shape: 1.372 eV

atom x y z Fx Fy Fz
C1 1.864 1.976 3.539 0.427 6.240 0.219
C2 1.075 1.317 2.580 -3.588 -4.115 -0.433
O3 0.238 0.467 2.970 1.140 1.425 -0.804
C4 1.252 1.502 1.126 -0.122 2.957 0.299
N5 0.531 0.663 0.316 -3.006 -2.403 1.093
C6 0.585 0.661 -1.005 1.405 -0.216 -1.636
O7 1.421 1.356 -1.610 -1.534 -0.829 0.250
N8 -0.252 -0.293 -1.668 2.214 2.350 -1.921
P9 -1.347 -1.368 -1.077 -1.070 -1.191 1.340
C10 -0.779 -2.945 -1.858 0.721 1.402 0.820
C11 -2.844 -0.997 -2.099 -0.227 -1.599 2.303
H12 2.842 1.651 3.651 1.872 -0.833 -0.112
H13 1.403 2.016 4.497 -0.464 -0.263 0.604
H14 1.965 3.183 3.200 -0.088 -3.075 0.819
H15 2.250 1.429 0.917 3.055 -0.512 -0.423
H16 1.125 2.567 0.850 -0.468 -0.141 0.312
H17 -0.149 0.055 0.798 0.450 0.437 -0.397
H18 -0.038 -0.221 -2.688 -0.297 -0.135 1.178
H19 -0.698 -2.711 -2.885 0.255 -0.108 -1.379
H20 -1.504 -3.693 -1.718 -0.863 -1.021 0.232
H21 0.196 -3.254 -1.466 -0.303 0.095 -0.017
H22 -2.561 -0.988 -3.109 -0.054 -0.004 -1.538
H23 -3.620 -1.794 -1.830 0.939 1.162 -0.667
H24 -3.163 -0.035 -1.740 -0.393 0.378 -0.141

C[S@@](=O)[C@H](CN)C[SiH3]

Energy above the relaxed shape: 0.288 eV

atom x y z Fx Fy Fz
C1 2.602 0.714 0.362 -1.990 0.578 -1.353
S2 1.166 0.401 1.417 0.561 -0.805 0.560
O3 0.862 1.674 2.122 -0.058 0.177 -0.288
C4 -0.077 0.058 0.114 0.662 1.598 0.594
C5 -1.433 0.357 0.772 -0.647 -0.410 -2.846
N6 -1.695 1.773 0.728 0.479 0.987 0.926
C7 0.110 -1.354 -0.335 0.038 -1.011 -0.196
Si8 -0.736 -1.688 -1.965 0.779 -0.715 -1.177
H9 2.763 -0.105 -0.336 0.140 -0.015 0.187
H10 2.362 1.636 -0.188 0.023 -0.288 -0.014
H11 3.414 0.935 0.971 1.438 -0.029 1.123
H12 0.142 0.819 -0.661 -0.432 -0.398 0.116
H13 -2.182 -0.153 0.093 0.504 0.423 0.901
H14 -1.493 -0.084 1.731 0.025 -0.661 1.219
H15 -1.039 2.223 1.395 -0.505 -0.276 -0.686
H16 -2.622 1.982 1.083 0.032 -0.151 -0.112
H17 -0.295 -2.040 0.407 -0.079 -0.034 0.189
H18 1.164 -1.666 -0.444 -0.280 0.320 -0.020
H19 -0.525 -3.132 -2.428 -0.103 0.771 0.416
H20 -2.172 -1.438 -1.956 -0.286 0.136 0.110
H21 -0.076 -0.823 -3.008 -0.300 -0.196 0.351

COc1ccc(C/C(O)=C\SC)cc1

Energy above the relaxed shape: 11.194 eV

atom x y z Fx Fy Fz
C1 -3.820 -1.325 1.335 -6.796 -2.680 6.038
O2 -3.616 -0.773 0.224 4.691 2.001 -6.422
C3 -2.245 -0.182 0.203 -5.729 -1.410 -4.699
C4 -1.485 -0.137 1.281 -1.002 -0.090 0.574
C5 -0.421 0.676 1.139 7.374 2.635 -1.805
C6 0.053 1.231 -0.143 -3.021 -2.244 -1.461
C7 1.502 1.849 -0.335 -5.449 1.676 -9.499
C8 2.467 1.124 -1.285 -3.777 0.257 3.461
O9 2.101 1.244 -2.563 1.894 0.034 -1.518
C10 3.167 0.112 -0.818 3.043 -1.325 -0.740
S11 3.449 -0.343 0.945 -0.814 -0.366 -2.809
C12 2.487 -1.992 0.725 -18.597 20.182 31.157
C13 -0.967 0.992 -1.422 4.763 0.730 4.687
C14 -2.077 0.260 -1.158 2.767 1.417 2.551
H15 -3.907 -0.448 1.987 -0.242 -0.981 1.701
H16 -3.338 -2.179 1.741 2.113 -0.439 0.054
H17 -4.900 -1.949 1.333 1.903 2.139 -0.232
H18 -1.855 -0.620 2.151 0.374 -0.046 0.806
H19 0.480 0.742 1.875 -2.084 -0.168 -0.659
H20 1.758 2.007 0.555 3.027 1.651 6.902
H21 1.184 2.950 -0.997 1.288 -2.815 2.278
H22 2.872 0.817 -3.009 -1.210 0.420 -0.339
H23 3.721 -0.395 -1.716 -0.544 0.096 2.127
H24 1.331 -1.630 0.736 2.670 -1.014 -1.300
H25 2.814 -2.310 0.142 15.477 -16.811 -27.486
H26 2.471 -2.111 1.845 0.887 -1.934 -1.371
H27 -0.461 1.353 -2.298 -0.821 0.019 -0.707
H28 -2.759 0.234 -1.917 -2.185 -0.938 -1.289